Distorted molecules: computed positions (Å) and forces (eV/Å, ±0.009); atoms in the order of the SMILES, hydrogens last

CC(C)(C)/C=N\CCCl

Energy above the relaxed shape: 6.13 eV

23
positions, forces
C -1.18 -0.19 -1.48 4.79 5.09 6.99
C -0.91 -0.73 0.17 2.06 -0.23 -5.51
C -1.61 -2.09 -0.01 0.26 -0.85 5.76
C -1.35 0.34 1.17 -7.96 -9.18 -2.38
C 0.56 -1.09 0.31 2.20 11.27 -3.46
N 1.68 -0.26 0.12 -5.43 -3.23 -0.27
C 1.41 1.10 -0.48 2.85 -1.17 3.36
C 2.72 1.67 0.11 -4.10 3.86 -4.25
Cl 2.84 3.54 -0.45 0.09 -1.29 0.02
H -0.81 0.91 -1.33 -1.01 -2.01 -1.33
H -0.72 -0.72 -2.18 2.31 -2.30 -2.90
H -2.13 -0.27 -1.47 -6.07 -0.04 -0.56
H -1.43 -2.61 1.22 -0.80 0.89 -3.43
H -2.70 -1.87 -0.05 0.71 -0.94 -0.59
H -1.09 -2.84 -0.69 -1.10 1.44 0.63
H -2.62 0.22 1.01 3.03 1.56 -0.04
H -0.96 1.20 1.18 2.73 6.21 0.19
H -1.46 -0.28 2.01 0.92 -0.13 2.69
H 0.74 -1.92 0.69 1.98 -7.52 3.30
H 1.48 1.06 -1.53 -0.41 0.16 -1.05
H 0.62 1.62 0.01 -0.81 0.23 -0.47
H 3.48 1.20 -0.32 3.67 -1.77 -1.18
H 2.66 1.90 1.06 0.13 -0.05 4.48

COC[C@H](F)Cl

Energy above the relaxed shape: 4.04 eV

12
positions, forces
C 1.16 -1.29 0.02 1.38 -2.48 0.60
O 0.24 -0.75 -0.82 -1.15 1.08 -1.66
C -0.69 0.11 -0.18 -5.41 -11.25 -2.82
C -0.39 1.38 -0.28 -1.56 1.58 18.29
F 0.52 1.63 0.84 0.75 0.18 -2.70
Cl -1.81 2.30 0.58 0.09 -0.29 -1.24
H 0.67 -1.92 0.86 0.97 0.81 -1.41
H 1.76 -0.52 0.44 0.61 0.51 0.80
H 1.86 -1.89 -0.67 -1.10 0.42 1.35
H -1.80 -0.18 -0.88 3.02 1.30 2.06
H -0.88 -0.38 0.77 -0.24 0.95 0.55
H -0.34 1.75 -1.05 2.62 7.20 -13.82

NC(=O)C1=C[C@H]1[C@H]1CO1

Energy above the relaxed shape: 0.36 eV

16
positions, forces
N -0.33 -0.53 2.13 -1.68 -0.57 -0.63
C 0.78 0.12 1.84 2.52 1.26 0.24
O 1.75 0.23 2.59 -0.63 -0.10 -0.58
C 0.78 0.78 0.49 -0.22 -1.63 3.23
C 1.37 1.23 -0.54 4.15 1.22 -2.36
C -0.06 1.17 -0.61 -3.72 1.99 -0.91
C -0.81 0.16 -1.40 -0.44 -0.76 -0.38
C -0.44 -1.24 -1.39 1.10 -0.57 1.08
O -1.59 -0.82 -0.64 0.35 0.26 0.17
H -0.39 -1.06 2.97 0.14 -0.12 0.39
H -1.01 -0.66 1.40 -0.05 -0.04 0.07
H 2.31 1.50 -1.10 -1.37 -0.44 0.92
H -0.69 2.12 -0.52 0.90 -1.02 -0.03
H -1.39 0.50 -2.24 0.06 0.28 -0.15
H 0.44 -1.57 -0.79 -0.96 0.43 -0.53
H -0.67 -1.89 -2.20 -0.13 -0.18 -0.54

C=CCCC(=O)/C=C(\O)C(=C)C

Energy above the relaxed shape: 1.82 eV

26
positions, forces
C 3.41 -2.14 -3.12 0.04 0.02 0.11
C 2.49 -1.18 -3.09 -0.47 0.05 0.06
C 2.26 -0.27 -1.92 1.87 1.82 -1.16
C 0.91 -0.16 -1.43 -2.31 -8.02 2.48
C 0.57 0.44 -0.17 0.07 2.22 -0.29
O 1.39 1.31 0.17 0.44 0.55 1.32
C -0.69 0.26 0.52 0.04 -0.43 -0.08
C -1.03 1.04 1.58 0.13 0.00 -0.04
O -0.23 2.00 2.03 -0.04 0.02 0.05
C -2.30 0.89 2.32 -0.04 0.00 -0.05
C -2.56 1.70 3.35 0.04 0.05 0.01
C -3.25 -0.18 1.87 0.00 -0.01 -0.01
H 4.07 -2.31 -2.28 -0.02 -0.01 0.00
H 3.53 -2.78 -3.98 0.00 0.05 -0.01
H 1.85 -1.04 -3.95 0.02 0.00 0.02
H 3.02 -0.44 -1.16 -0.29 0.02 0.16
H 2.36 0.77 -2.23 1.21 0.27 -0.52
H 0.74 -1.50 -0.99 0.10 2.91 -0.83
H 0.10 -0.31 -2.09 -0.83 0.60 -1.22
H -1.36 -0.51 0.18 -0.01 -0.02 0.01
H 0.57 1.98 1.44 0.08 -0.04 0.00
H -1.86 2.46 3.65 -0.01 -0.02 0.00
H -3.48 1.61 3.90 -0.01 -0.02 0.00
H -4.13 -0.17 2.51 -0.01 0.00 0.01
H -2.79 -1.16 1.93 0.00 0.00 0.00
H -3.57 -0.02 0.84 0.01 0.00 0.01

C#C/C=C\O[C@H](C=C)c1ccc(OC)cc1

Energy above the relaxed shape: 0.42 eV

30
positions, forces
C 1.17 -2.38 -4.46 -0.05 0.52 -2.09
C 1.01 -2.63 -3.30 0.15 0.09 0.34
C 0.92 -2.91 -1.94 0.70 -1.24 0.09
C 0.07 -2.35 -1.10 -1.94 2.24 0.07
O -0.79 -1.33 -1.54 0.95 -0.92 0.81
C -1.58 -0.72 -0.52 -0.93 -2.54 0.95
C -2.56 0.18 -1.17 0.33 0.15 -1.28
C -2.58 0.40 -2.49 -0.87 0.51 1.07
C -0.78 -0.06 0.55 0.81 0.86 -1.82
C -0.92 -0.35 1.88 0.37 0.73 1.46
C -0.15 0.36 2.83 -0.51 -0.55 0.02
C 0.76 1.33 2.44 0.25 -0.19 0.40
O 1.48 1.94 3.43 -0.53 -0.50 -0.11
C 2.45 2.88 3.04 0.96 -1.91 -0.19
C 0.93 1.57 1.09 0.57 0.59 -1.58
C 0.17 0.90 0.12 0.11 0.13 0.49
H 1.20 -2.12 -5.51 0.08 -0.27 0.86
H 1.50 -3.70 -1.51 0.23 -0.09 -0.15
H 0.03 -2.63 -0.07 -0.16 0.08 0.28
H -2.17 -1.57 0.01 0.61 1.02 -0.69
H -3.25 0.65 -0.50 -0.34 0.37 0.33
H -1.92 -0.12 -3.13 0.48 -0.22 -0.51
H -3.30 1.11 -2.90 0.20 -0.27 0.00
H -1.67 -1.04 2.23 0.07 -0.17 -0.07
H -0.26 0.12 3.89 0.03 0.15 -0.20
H 2.01 3.68 2.54 -0.58 1.39 -0.88
H 3.23 2.40 2.40 -0.56 0.46 0.45
H 2.89 3.20 3.96 0.40 0.34 0.53
H 1.70 2.29 0.72 -0.68 -0.53 0.46
H 0.30 1.12 -0.96 -0.14 -0.25 0.97

CC(C)C(=O)CCC(=O)c1ccc([N+](=O)[O-])cc1

Energy above the relaxed shape: 8.66 eV

33
positions, forces
C -3.19 1.82 -1.09 -2.05 0.89 -0.58
C -2.15 2.15 -2.29 -1.17 0.16 2.73
C -1.90 3.66 -2.32 -1.76 0.85 0.99
C -0.89 1.52 -1.60 -6.86 -3.71 -8.45
O -0.17 2.11 -1.00 6.52 4.66 5.94
C -0.84 0.12 -2.03 -0.36 -0.70 -5.71
C 0.12 -0.67 -1.42 7.08 -2.88 4.70
C -0.26 -0.77 0.09 -0.47 -0.52 0.02
O -1.36 -0.53 0.57 0.96 0.05 -1.11
C 0.76 -1.27 1.04 0.55 -0.35 1.53
C 2.03 -1.57 0.94 6.95 -1.68 -8.71
C 3.17 -2.11 1.68 -5.85 1.01 1.07
C 2.73 -2.38 2.95 -1.93 2.43 3.03
N 3.68 -2.66 4.06 3.05 -2.69 -3.68
O 4.93 -2.97 3.55 -4.21 1.39 2.83
O 3.26 -2.84 5.18 0.92 0.42 -0.18
C 1.34 -1.94 3.43 4.88 -0.67 -11.62
C 0.55 -1.46 2.37 -4.12 0.48 5.00
H -4.10 2.41 -1.39 0.56 -0.70 0.27
H -2.94 2.33 -0.09 0.24 -1.25 -1.48
H -3.56 0.73 -1.01 1.07 1.80 0.07
H -2.60 1.79 -3.29 1.27 0.12 1.75
H -2.89 4.19 -2.54 1.38 -0.60 -0.27
H -1.17 3.75 -3.11 0.11 1.04 0.18
H -1.62 4.11 -1.29 0.07 -1.07 -1.91
H -1.80 -0.26 -1.82 -1.30 -0.59 -0.25
H -0.61 -0.04 -3.27 -1.13 1.19 3.16
H 0.49 -1.81 -1.73 -1.45 2.97 0.29
H 1.26 -0.08 -1.31 -3.15 -1.54 -0.61
H 2.43 -1.61 -0.60 -0.63 0.26 3.92
H 4.04 -2.37 1.25 2.46 -0.46 -1.09
H 1.19 -1.94 4.35 -1.97 -0.06 7.82
H -0.47 -1.13 2.65 0.33 -0.22 0.34